Conformers (computed, isolated molecules, atoms numbered as in the SMILES, hydrogens last, ±0.4 kJ/mol):

CS(=O)(=O)CCc1cc[nH]n1

conformer: shape, ΔE (kJ/mol)
1: C1-S2-C5-C6 76°; S2-C5-C6-C7 -71°; C5-C6-C7-C8 128°, 0.0
2: C1-S2-C5-C6 179°; S2-C5-C6-C7 -180°; C5-C6-C7-C8 177°, 3.6
3: C1-S2-C5-C6 -69°; S2-C5-C6-C7 -176°; C5-C6-C7-C8 100°, 5.2

COc1ccc(/C=C/[C@@H](O)[Si](C)(C)C)cc1

1: C1-O2-C3-C4 0°; C5-C6-C7-C8 176°; C7-C8-C9-O10 -16°; C8-C9-O10-H25 -53°; C8-C9-Si11-C12 175°, 0.0
2: C1-O2-C3-C4 -1°; C5-C6-C7-C8 170°; C7-C8-C9-O10 -17°; C8-C9-O10-H25 -53°; C8-C9-Si11-C12 174°, 0.0
3: C1-O2-C3-C4 -178°; C5-C6-C7-C8 -176°; C7-C8-C9-O10 -16°; C8-C9-O10-H25 -52°; C8-C9-Si11-C12 -65°, 1.1
4: C1-O2-C3-C4 0°; C5-C6-C7-C8 170°; C7-C8-C9-O10 131°; C8-C9-O10-H25 -54°; C8-C9-Si11-C12 -177°, 1.4
5: C1-O2-C3-C4 -1°; C5-C6-C7-C8 176°; C7-C8-C9-O10 -12°; C8-C9-O10-H25 178°; C8-C9-Si11-C12 64°, 7.5

COc1ccc(/C=C\[C@@H](O)[Si](C)(C)C)cc1

1: C1-O2-C3-C4 -180°; C5-C6-C7-C8 128°; C7-C8-C9-O10 142°; C8-C9-O10-H25 -57°; C8-C9-Si11-C12 -57°, 0.0
2: C1-O2-C3-C4 0°; C5-C6-C7-C8 -53°; C7-C8-C9-O10 143°; C8-C9-O10-H25 -56°; C8-C9-Si11-C12 -175°, 0.0
3: C1-O2-C3-C4 180°; C5-C6-C7-C8 143°; C7-C8-C9-O10 -11°; C8-C9-O10-H25 -37°; C8-C9-Si11-C12 -67°, 4.9
4: C1-O2-C3-C4 0°; C5-C6-C7-C8 143°; C7-C8-C9-O10 -11°; C8-C9-O10-H25 -40°; C8-C9-Si11-C12 -67°, 5.5

NCC/C=N\CCl

1: H8-N1-C2-C3 -172°; N1-C2-C3-C4 -64°; C2-C3-C4-N5 108°; C4-N5-C6-Cl7 78°, 0.0
2: H8-N1-C2-C3 55°; N1-C2-C3-C4 64°; C2-C3-C4-N5 -126°; C4-N5-C6-Cl7 81°, 1.7
3: H8-N1-C2-C3 175°; N1-C2-C3-C4 -176°; C2-C3-C4-N5 -113°; C4-N5-C6-Cl7 71°, 2.5
4: H8-N1-C2-C3 -76°; N1-C2-C3-C4 -69°; C2-C3-C4-N5 114°; C4-N5-C6-Cl7 76°, 3.5
5: H8-N1-C2-C3 -73°; N1-C2-C3-C4 -65°; C2-C3-C4-N5 -120°; C4-N5-C6-Cl7 73°, 3.8

CC(=O)CC/C(O)=C/C(C)C

1: C1-C2-C4-C5 -167°; C2-C4-C5-C6 -80°; C4-C5-C6-O7 67°; C5-C6-O7-H19 -2°; C6-C8-C9-C10 -117°; hydrogen bond O7-H···O3 1.84 Å, 0.0
2: C1-C2-C4-C5 168°; C2-C4-C5-C6 79°; C4-C5-C6-O7 -68°; C5-C6-O7-H19 4°; C6-C8-C9-C10 63°; hydrogen bond O7-H···O3 1.83 Å, 6.7
3: C1-C2-C4-C5 178°; C2-C4-C5-C6 180°; C4-C5-C6-O7 61°; C5-C6-O7-H19 180°; C6-C8-C9-C10 -122°, 11.5
4: C1-C2-C4-C5 -108°; C2-C4-C5-C6 62°; C4-C5-C6-O7 65°; C5-C6-O7-H19 179°; C6-C8-C9-C10 122°, 12.0
5: C1-C2-C4-C5 58°; C2-C4-C5-C6 60°; C4-C5-C6-O7 63°; C5-C6-O7-H19 -174°; C6-C8-C9-C10 -108°, 15.5

O=C(O)C/C(CF)=N/O

1: O1-C2-O3-H10 0°; O1-C2-C4-C5 8°; C2-C4-C5-C6 64°; C4-C5-C6-F7 13°; C5-N8-O9-H15 -180°, 0.0
2: O1-C2-O3-H10 1°; O1-C2-C4-C5 -162°; C2-C4-C5-C6 62°; C4-C5-C6-F7 4°; C5-N8-O9-H15 180°, 4.1